Geometry (calculated, gas phase, Å, at the energy minimum)

27
C13H12OS
C -3.19 0.11 0.17
H 0.91 -1.86 0.77
H -0.30 0.49 2.30
C -3.69 1.29 -0.43
C 0.36 0.09 1.54
H 3.96 -0.59 -2.53
C -1.19 -1.96 1.46
C 4.22 0.91 -0.97
H -1.14 -3.03 1.59
C 0.05 -1.24 1.00
C -2.84 1.80 -1.37
C -1.97 -0.27 -0.32
H -0.98 -2.16 -0.73
H -4.64 1.74 -0.19
H -3.71 -0.46 0.92
S -1.43 0.85 -1.52
C 2.34 0.54 0.10
C 1.40 0.85 1.15
H 1.57 1.80 1.65
O 3.47 1.31 0.09
H -2.97 2.68 -1.98
H 5.15 1.43 -1.11
C -1.14 -1.43 0.05
C 2.37 -0.33 -0.95
H -1.82 -1.43 2.16
H 1.60 -1.04 -1.21
C 3.60 -0.09 -1.64

Structure: C(=C/[C@H]1C[C@H]1c1cccs1)/c1ccco1